Vibrations (calculated, gas phase, harmonic)

**CS[C@H]1CC(=O)N1, C4H7NOS**

Harmonic vibrations (cm^-1): 53, 88, 169, 233, 286, 398, 415, 494, 551, 644, 740, 769, 933, 952, 975, 986, 1003, 1035, 1111, 1178, 1196, 1272, 1322, 1360, 1376, 1460, 1481, 1494, 1858, 3052, 3085, 3106, 3142, 3152, 3171, 3621
Zero-point energy: 288.1 kJ/mol
Entropy at 298.15 K (vibrations below 60 cm^-1 counted as 60): 364.1 J/(mol K)
Rotational constants (GHz): 4.701, 1.425, 1.323

**NC(=O)[C@H]1CS[C@H]2OCCCCC[C@H]21, C10H17NO2S**

Harmonic vibrations (cm^-1): 34, 68, 99, 134, 135, 179, 209, 232, 273, 325, 330, 340, 366, 379, 442, 458, 476, 529, 536, 571, 614, 665, 718, 756, 769, 798, 800, 833, 872, 888, 919, 931, 961, 990, 1010, 1031, 1048, 1078, 1112, 1126, 1130, 1143, 1158, 1191, 1201, 1210, 1244, 1254, 1276, 1285, 1303, 1309, 1320, 1350, 1371, 1386, 1387, 1396, 1400, 1410, 1414, 1418, 1479, 1490, 1491, 1492, 1500, 1510, 1640, 1754, 3006, 3010, 3018, 3026, 3031, 3048, 3065, 3069, 3070, 3074, 3088, 3093, 3100, 3102, 3130, 3549, 3690
Zero-point energy: 706.5 kJ/mol
Entropy at 298.15 K (vibrations below 60 cm^-1 counted as 60): 474.8 J/(mol K)
Rotational constants (GHz): 0.880, 0.533, 0.431

**NC(=O)[C@H]1CS[C@H]2OCCCCC[C@@H]21, C10H17NO2S**

Harmonic vibrations (cm^-1): 33, 60, 93, 112, 141, 173, 196, 224, 244, 258, 272, 328, 342, 380, 406, 432, 480, 503, 521, 580, 603, 639, 733, 749, 766, 792, 799, 862, 875, 881, 918, 939, 979, 1005, 1026, 1044, 1057, 1091, 1106, 1113, 1128, 1154, 1157, 1166, 1202, 1235, 1239, 1253, 1272, 1296, 1300, 1314, 1316, 1352, 1364, 1378, 1395, 1399, 1404, 1412, 1420, 1434, 1478, 1487, 1498, 1503, 1506, 1525, 1627, 1762, 3012, 3024, 3026, 3030, 3044, 3046, 3053, 3064, 3069, 3071, 3076, 3081, 3094, 3097, 3130, 3607, 3752
Zero-point energy: 705.8 kJ/mol
Entropy at 298.15 K (vibrations below 60 cm^-1 counted as 60): 484.9 J/(mol K)
Rotational constants (GHz): 0.836, 0.519, 0.380